Calculated positions (nm), a relaxed molecule. Atoms in the order of the SMILES, hydrogens last

**N#Cc1ccc([C@@H]2O[C@H]2CO)cc1**

Bonds of each atom but hydrogen, with their lengths:
N1: C2 0.1158
C2: N1 0.1158, C3 0.1434
C3: C2 0.1434, C4 0.1395, C13 0.1396
C4: C3 0.1395, C5 0.1387, H14 0.1079
C5: C4 0.1387, C6 0.1394, H15 0.1081
C6: C5 0.1394, C7 0.1483, C12 0.1394
C7: C6 0.1483, O8 0.1437, C9 0.1466, H16 0.1082
O8: C7 0.1437, C9 0.1431
C9: C7 0.1466, O8 0.1431, C10 0.1505, H17 0.1086
C10: C9 0.1505, O11 0.1408, H18 0.1089, H19 0.1094
O11: C10 0.1408, H20 0.0961
C12: C6 0.1394, C13 0.1387, H21 0.1081
C13: C3 0.1396, C12 0.1387, H22 0.1080

Triple bond: N1#C2
Aromatic bonds: C3:C4, C3:C13, C4:C5, C5:C6, C6:C12, C12:C13

Angles: N1–C2–C3 180°, C2–C3–C4 120°, C2–C3–C13 120°, C4–C3–C13 120°, C3–C4–C5 120°, C4–C5–C6 120°, C5–C6–C7 119°, C5–C6–C12 120°, C7–C6–C12 121°, C6–C7–O8 116°, C6–C7–C9 121°, O8–C7–C9 59°, C7–O8–C9 61°, C7–C9–O8 59°, C7–C9–C10 122°, O8–C9–C10 115°, C9–C10–O11 112°, C6–C12–C13 120°, C3–C13–C12 120°

22
N#Cc1ccc([C@@H]2O[C@H]2CO)cc1
N 0.4860 -0.2873 0.0173
C 0.3854 -0.2311 0.0055
C 0.2609 -0.1613 -0.0088
C 0.1417 -0.2331 -0.0191
C 0.0217 -0.1649 -0.0328
C 0.0195 -0.0255 -0.0351
C -0.1104 0.0453 -0.0452
O -0.1044 0.1859 -0.0743
C -0.1501 0.1448 0.0549
C -0.2947 0.1754 0.0831
O -0.3762 0.1535 -0.0296
C 0.1390 0.0456 -0.0256
C 0.2595 -0.0218 -0.0126
H 0.1439 -0.3410 -0.0168
H -0.0708 -0.2202 -0.0414
H -0.1899 -0.0069 -0.0969
H -0.0803 0.1656 0.1354
H -0.3310 0.1101 0.1623
H -0.3026 0.2787 0.1183
H -0.3366 0.2024 -0.1023
H 0.1366 0.1536 -0.0303
H 0.3525 0.0327 -0.0057